**Calculated conformers (isolated molecules, atoms numbered as in the SMILES, hydrogens last, from a machine-learned potential, ±0.004 eV)**

**C=C(C)[C@@H]1CC[C@H]1C(F)F**

{"conformer": "1", "shape": "C1-C2-C4-C5 121°; C6-C7-C8-F9 174°", "energy_above_the_lowest_ev": 0.000}
{"conformer": "2", "shape": "C1-C2-C4-C5 118°; C6-C7-C8-F9 176°", "energy_above_the_lowest_ev": 0.000}
{"conformer": "3", "shape": "C1-C2-C4-C5 -139°; C6-C7-C8-F9 49°", "energy_above_the_lowest_ev": 0.011}
{"conformer": "4", "shape": "C1-C2-C4-C5 1°; C6-C7-C8-F9 170°", "energy_above_the_lowest_ev": 0.049}

**C=C(C)[C@@H]1CC[C@@H]1C1CC1**

{"conformer": "1", "shape": "C1-C2-C4-C5 -3°; C6-C7-C8-C9 157°", "energy_above_the_lowest_ev": 0.000}
{"conformer": "2", "shape": "C1-C2-C4-C5 7°; C6-C7-C8-C9 158°", "energy_above_the_lowest_ev": 0.019}
{"conformer": "3", "shape": "C1-C2-C4-C5 4°; C6-C7-C8-C9 36°", "energy_above_the_lowest_ev": 0.064}
{"conformer": "4", "shape": "C1-C2-C4-C5 -144°; C6-C7-C8-C9 162°", "energy_above_the_lowest_ev": 0.086}
{"conformer": "5", "shape": "C1-C2-C4-C5 0°; C6-C7-C8-C9 -73°", "energy_above_the_lowest_ev": 0.151}

**C=C(C)[C@@H]1CC[C@H]1C1CC1**

{"conformer": "1", "shape": "C1-C2-C4-C5 -5°; C6-C7-C8-C9 -82°", "energy_above_the_lowest_ev": 0.000}
{"conformer": "2", "shape": "C1-C2-C4-C5 117°; C6-C7-C8-C9 137°", "energy_above_the_lowest_ev": 0.010}
{"conformer": "3", "shape": "C1-C2-C4-C5 -123°; C6-C7-C8-C9 139°", "energy_above_the_lowest_ev": 0.038}
{"conformer": "4", "shape": "C1-C2-C4-C5 -139°; C6-C7-C8-C9 36°", "energy_above_the_lowest_ev": 0.040}

**C=C(C)[C@@H]1CC[C@@H]1C1CCC1**

{"conformer": "1", "shape": "C1-C2-C4-C5 4°; C6-C7-C8-C9 72°", "energy_above_the_lowest_ev": 0.000}
{"conformer": "2", "shape": "C1-C2-C4-C5 -1°; C6-C7-C8-C9 -34°", "energy_above_the_lowest_ev": 0.038}
{"conformer": "3", "shape": "C1-C2-C4-C5 9°; C6-C7-C8-C9 165°", "energy_above_the_lowest_ev": 0.062}
{"conformer": "4", "shape": "C1-C2-C4-C5 6°; C6-C7-C8-C9 61°", "energy_above_the_lowest_ev": 0.084}
{"conformer": "5", "shape": "C1-C2-C4-C5 -147°; C6-C7-C8-C9 73°", "energy_above_the_lowest_ev": 0.101}

**C=C(C)[C@@H]1CC[C@H]1C1CCC1**

{"conformer": "1", "shape": "C1-C2-C4-C5 117°; C6-C7-C8-C9 -173°", "energy_above_the_lowest_ev": 0.000}
{"conformer": "2", "shape": "C1-C2-C4-C5 116°; C6-C7-C8-C9 52°", "energy_above_the_lowest_ev": 0.000}
{"conformer": "3", "shape": "C1-C2-C4-C5 -123°; C6-C7-C8-C9 179°", "energy_above_the_lowest_ev": 0.010}
{"conformer": "4", "shape": "C1-C2-C4-C5 108°; C6-C7-C8-C9 -177°", "energy_above_the_lowest_ev": 0.028}
{"conformer": "5", "shape": "C1-C2-C4-C5 115°; C6-C7-C8-C9 41°", "energy_above_the_lowest_ev": 0.040}

**C=C(C)[C@@H]1CC[C@@H]1CC**

{"conformer": "1", "shape": "C1-C2-C4-C5 -1°; C6-C7-C8-C9 76°", "energy_above_the_lowest_ev": 0.000}
{"conformer": "2", "shape": "C1-C2-C4-C5 11°; C6-C7-C8-C9 179°", "energy_above_the_lowest_ev": 0.038}
{"conformer": "3", "shape": "C1-C2-C4-C5 9°; C6-C7-C8-C9 63°", "energy_above_the_lowest_ev": 0.041}
{"conformer": "4", "shape": "C1-C2-C4-C5 -144°; C6-C7-C8-C9 179°", "energy_above_the_lowest_ev": 0.082}
{"conformer": "5", "shape": "C1-C2-C4-C5 -155°; C6-C7-C8-C9 79°", "energy_above_the_lowest_ev": 0.083}